Bonds broken and formed (computed, isolated molecules, 298.15 K, bond dissociation enthalpies in kcal/mol, ±0.6 kcal/mol)

CS(=O)(=O)C1CCC(Cl)CC1 + OO -> OC1CCC(Cl)CC1 + CS(=O)(=O)O: ΔH -64.3 kcal/mol
  broken: C-S in CS(=O)(=O)C1CCC(Cl)CC1 72.0, O-O in OO 50.1
  formed: C-O in OC1CCC(Cl)CC1 96.0, S-O in CS(=O)(=O)O 90.4